**Conformers of C=C[C@H](Cl)CCc1cccs1 (calculated, isolated molecules, atoms numbered as in the SMILES, hydrogens last, ±0.4 kJ/mol)**

conformer	shape	ΔE (kJ/mol)
1	C1-C2-C3-Cl4 -118°; C2-C3-C5-C6 -178°; C3-C5-C6-C7 57°; C5-C6-C7-C8 -101°	0.0
2	C1-C2-C3-Cl4 -120°; C2-C3-C5-C6 -65°; C3-C5-C6-C7 -59°; C5-C6-C7-C8 119°	1.7
3	C1-C2-C3-Cl4 4°; C2-C3-C5-C6 -172°; C3-C5-C6-C7 59°; C5-C6-C7-C8 -102°	2.7
4	C1-C2-C3-Cl4 -121°; C2-C3-C5-C6 -178°; C3-C5-C6-C7 59°; C5-C6-C7-C8 75°	2.9
5	C1-C2-C3-Cl4 -118°; C2-C3-C5-C6 -177°; C3-C5-C6-C7 -180°; C5-C6-C7-C8 103°	5.5